## Reaction thermochemistry (calculated, gas phase, 298.15 K, ±0.9 kcal/mol)

{"reaction": "COc1ccc(C2NC2OC)cc1 + ClCl (chlorine) ⇌ COc1ccc(C2NC2OC)c(Cl)c1 + Cl (hydrogen chloride)", "type": "chlorination of the aromatic ring", "delta_h_kcal_per_mol": -30.2, "delta_g_kcal_per_mol": -29.4}
{"reaction": "COc1ccc(C2NC2OC)cc1 + ClCl (chlorine) ⇌ COc1ccc(C2NC2OC)cc1Cl + Cl (hydrogen chloride)", "type": "chlorination of the aromatic ring", "delta_h_kcal_per_mol": -26.6, "delta_g_kcal_per_mol": -26.0}
{"reaction": "COc1ccc(C2NC2OC)cc1 + O[N+](=O)[O-] (nitric acid) ⇌ COc1ccc(C2NC2OC)c([N+](=O)[O-])c1 + O (water)", "type": "nitration of the aromatic ring with nitric acid", "delta_h_kcal_per_mol": -29.3, "delta_g_kcal_per_mol": -27.4}
{"reaction": "COc1ccc(C2NC2OC)cc1 + ClCl (chlorine) ⇌ COc1ccc(C2(Cl)NC2OC)cc1 + Cl (hydrogen chloride)", "type": "chlorination of a saturated carbon", "delta_h_kcal_per_mol": -29.9, "delta_g_kcal_per_mol": -29.0}
{"reaction": "COc1ccc(C2NC2OC)cc1 + O[N+](=O)[O-] (nitric acid) ⇌ COc1ccc(C2NC2OC)cc1[N+](=O)[O-] + O (water)", "type": "nitration of the aromatic ring with nitric acid", "delta_h_kcal_per_mol": -25.3, "delta_g_kcal_per_mol": -23.7}
{"reaction": "COc1ccc(C2NC2OC)cc1 + ClCl (chlorine) ⇌ COc1ccc(C2NC2OCCl)cc1 + Cl (hydrogen chloride)", "type": "chlorination of a saturated carbon", "delta_h_kcal_per_mol": -31.9, "delta_g_kcal_per_mol": -30.5}
{"reaction": "COc1ccc(C2NC2S(C)=O)cc1 + ClCl (chlorine) ⇌ COc1ccc(C2(Cl)NC2S(C)=O)cc1 + Cl (hydrogen chloride)", "type": "chlorination of a saturated carbon", "delta_h_kcal_per_mol": -25.8, "delta_g_kcal_per_mol": -24.7}
{"reaction": "COc1ccc(C2NC2S(C)=O)cc1 + ClCl (chlorine) ⇌ COc1ccc(C2NC2S(C)=O)cc1Cl + Cl (hydrogen chloride)", "type": "chlorination of the aromatic ring", "delta_h_kcal_per_mol": -27.8, "delta_g_kcal_per_mol": -27.0}
{"reaction": "COc1ccc(C2NC2S(C)=O)cc1 + O[N+](=O)[O-] (nitric acid) ⇌ COc1ccc(C2NC2S(C)=O)c([N+](=O)[O-])c1 + O (water)", "type": "nitration of the aromatic ring with nitric acid", "delta_h_kcal_per_mol": -28.2, "delta_g_kcal_per_mol": -26.1}
{"reaction": "COc1ccc(C2NC2S(C)=O)cc1 + ClCl (chlorine) ⇌ COc1ccc(C2NC2S(C)=O)c(Cl)c1 + Cl (hydrogen chloride)", "type": "chlorination of the aromatic ring", "delta_h_kcal_per_mol": -29.5, "delta_g_kcal_per_mol": -28.7}
{"reaction": "COc1ccc(C2NC2S(C)=O)cc1 + ClCl (chlorine) ⇌ CS(=O)C1NC1c1ccc(OCCl)cc1 + Cl (hydrogen chloride)", "type": "chlorination of a saturated carbon", "delta_h_kcal_per_mol": -30.2, "delta_g_kcal_per_mol": -29.4}
{"reaction": "COc1ccc(C2NC2S(C)=O)cc1 + O[N+](=O)[O-] (nitric acid) ⇌ COc1ccc(C2NC2S(C)=O)cc1[N+](=O)[O-] + O (water)", "type": "nitration of the aromatic ring with nitric acid", "delta_h_kcal_per_mol": -24.8, "delta_g_kcal_per_mol": -23.4}
{"reaction": "COc1ccc(C2NC2c2ccc(Cl)cc2)cc1 + ClCl (chlorine) ⇌ COc1ccc(C2NC2c2ccc(Cl)cc2)cc1Cl + Cl (hydrogen chloride)", "type": "chlorination of the aromatic ring", "delta_h_kcal_per_mol": -27.9, "delta_g_kcal_per_mol": -27.0}
{"reaction": "COc1ccc(C2NC2c2ccc(Cl)cc2)cc1 + ClCl (chlorine) ⇌ COc1ccc(C2NC2c2ccc(Cl)c(Cl)c2)cc1 + Cl (hydrogen chloride)", "type": "chlorination of the aromatic ring", "delta_h_kcal_per_mol": -26.9, "delta_g_kcal_per_mol": -26.4}
{"reaction": "COc1ccc(C2NC2c2ccc(Cl)cc2)cc1 + ClCl (chlorine) ⇌ COc1ccc(C2NC2(Cl)c2ccc(Cl)cc2)cc1 + Cl (hydrogen chloride)", "type": "chlorination of a saturated carbon", "delta_h_kcal_per_mol": -28.1, "delta_g_kcal_per_mol": -27.7}
{"reaction": "COc1ccc(C2NC2c2ccc(Cl)cc2)cc1 + ClCl (chlorine) ⇌ COc1ccc(C2(Cl)NC2c2ccc(Cl)cc2)cc1 + Cl (hydrogen chloride)", "type": "chlorination of a saturated carbon", "delta_h_kcal_per_mol": -28.8, "delta_g_kcal_per_mol": -28.3}
{"reaction": "COc1ccc(C2NC2c2ccc(Cl)cc2)cc1 + O[N+](=O)[O-] (nitric acid) ⇌ COc1ccc(C2NC2c2ccc(Cl)c([N+](=O)[O-])c2)cc1 + O (water)", "type": "nitration of the aromatic ring with nitric acid", "delta_h_kcal_per_mol": -22.7, "delta_g_kcal_per_mol": -21.5}
{"reaction": "COc1ccc(C2NC2c2ccc(Cl)cc2)cc1 + O[N+](=O)[O-] (nitric acid) ⇌ COc1ccc(C2NC2c2ccc(Cl)cc2)cc1[N+](=O)[O-] + O (water)", "type": "nitration of the aromatic ring with nitric acid", "delta_h_kcal_per_mol": -23.5, "delta_g_kcal_per_mol": -22.4}